# Car cut from silver chloride, Ag21Cl21, computed

Root-mean-square spreads of the atoms along three axes (Å): as cut 5.3 × 2.9 × 2.5, relaxed 3.1 × 2.6 × 2.3

Energy released: 17.2 eV, ±2%

* * *

# Dog cut from silver chloride, Ag22Cl22

Root-mean-square spreads of the atoms along three axes (Å): as cut 6.2 × 2.9 × 2.0, relaxed 3.9 × 2.2 × 2.2

Energy released: 17.7 eV, ±2%

As cut (Å):
Ag -10.77 -0.00 -0.01
Cl -10.82 -0.03 2.70
Ag -8.12 -2.71 -5.40
Cl -8.06 -2.69 -2.69
Ag -8.12 -2.71 -0.02
Ag -8.11 -0.01 -2.70
Cl -8.10 0.01 -0.02
Ag -8.06 2.71 -5.39
Cl -8.10 2.72 -2.70
Cl -5.39 -2.71 -5.43
Ag -5.43 -2.66 -2.70
Cl -5.40 -2.73 -0.01
Cl -5.40 0.00 -2.69
Ag -5.41 -0.03 -0.01
Cl -5.42 2.71 -5.41
Ag -5.36 2.73 -2.70
Cl -5.42 2.69 -0.00
Ag -2.66 -2.70 -0.01
Ag -2.72 -0.03 -2.68
Cl -2.70 0.02 -0.04
Ag -2.70 2.71 -0.03
Cl 0.04 -2.71 -0.04
Cl -0.01 -0.05 -2.69
Ag -0.02 0.00 0.02
Cl 0.04 2.71 0.03
Ag 2.70 -2.69 0.01
Ag 2.67 0.03 -2.72
Cl 2.70 -0.02 0.01
Ag 2.72 2.70 0.00
Ag 5.38 -2.68 -8.09
Cl 5.44 -2.69 -5.44
Ag 5.42 -2.69 -2.70
Cl 5.39 -2.70 -0.01
Cl 5.39 0.03 -2.71
Ag 5.37 -0.03 -0.00
Ag 5.38 2.68 -8.09
Cl 5.40 2.71 -5.38
Ag 5.42 2.72 -2.68
Cl 5.43 2.71 -0.01
Cl 8.11 -0.01 0.01
Ag 8.12 -0.01 2.69
Cl 8.09 -0.00 5.39
Cl 10.79 0.04 2.72
Ag 10.80 0.02 5.37

Relaxed (Å):
Ag (-5.24, 0.27, 0.95); Cl (-4.68, -1.73, 2.02); Ag (-5.41, -1.58, -4.13); Cl (-6.94, -2.17, -2.15); Ag (-5.51, -2.42, -0.21); Ag (-6.32, 0.31, -1.91); Cl (-5.91, 2.16, -0.28); Ag (-4.67, 1.26, -5.16); Cl (-6.82, 0.61, -4.48); Cl (-3.35, -2.40, -5.25); Ag (-3.12, -3.13, -2.95); Cl (-3.36, -3.91, -0.69); Cl (-3.41, 0.03, -2.51); Ag (-3.29, 2.02, -0.70); Cl (-2.51, 1.87, -5.92); Ag (-2.47, 2.91, -3.71); Cl (-3.10, 4.34, -1.78); Ag (-2.55, -1.65, -0.03); Ag (-1.76, -0.40, -4.62); Cl (-1.63, 0.58, 0.61); Ag (-0.99, 4.00, -0.63); Cl (-0.48, -2.36, -2.22); Cl (-0.03, 2.42, -2.72); Ag (1.03, 1.23, 0.76); Cl (0.97, 3.80, 0.73); Ag (1.47, -3.07, -0.93); Ag (-0.41, 0.12, -1.84); Cl (2.33, -0.23, -1.00); Ag (2.64, 3.17, -1.00); Ag (1.83, -2.05, -4.10); Cl (3.15, -3.77, -3.17); Ag (4.37, -2.45, -1.45); Cl (3.22, -3.73, 0.65); Cl (0.71, -0.32, -5.31); Ag (2.69, -1.80, 2.00); Ag (2.07, 1.02, -3.72); Cl (3.90, 2.51, -3.03); Ag (4.87, 1.02, -1.11); Cl (1.51, 0.08, 3.00); Cl (6.39, -1.01, -1.34); Ag (5.75, -1.00, 0.94); Cl (5.10, -0.96, 3.19); Cl (4.71, 2.72, 0.77); Ag (3.72, 1.06, 2.22)